## Geometry (computed, gas phase, Å, at the energy minimum)

### COC(=O)C/C=C/c1cccc(CN)c1, C12H15NO2

Rotational constants (GHz): 1.267, 0.210, 0.188

30
COC(=O)C/C=C/c1cccc(CN)c1
C 2.3362 3.7517 -3.9375
H -1.4546 -0.1458 0.2734
C 0.4132 -0.8359 1.0935
C 1.8136 0.5285 -2.2575
H 1.7486 -0.1313 -3.1283
C -3.2604 -0.9600 2.1097
H -0.1882 0.1764 -1.4236
H 2.8467 0.4954 -1.9162
H 3.2752 4.0450 -4.3917
H -3.6433 -0.7799 3.1142
C -1.7597 -1.1030 2.1561
C -1.1431 -1.7322 3.2407
C 1.5023 1.9155 -2.7652
O 0.4403 2.4733 -2.6648
C 0.2329 -1.9123 3.2569
H -3.5274 -0.0939 1.5047
H 2.0784 -1.6036 2.2046
C -0.9749 -0.6573 1.0990
H 2.3386 -0.4501 0.1810
H 2.0517 4.4494 -3.1548
C 0.8650 0.0894 -1.1904
H 1.5448 3.7097 -4.6810
C 1.0049 -1.4665 2.1899
O 2.5669 2.4511 -3.3832
H -3.7371 -2.9434 2.1087
H 0.7075 -2.3919 4.1015
N -3.9688 -2.1213 1.5648
C 1.2713 -0.3804 -0.0071
H -1.7446 -2.0694 4.0758
H -3.6360 -2.3072 0.6266

### O=CC1([N+](=O)[O-])CC1, C4H5NO3

Rotational constants (GHz): 3.535, 1.922, 1.377

13
O=CC1([N+](=O)[O-])CC1
N 1.4994 -0.2654 0.4883
C -0.2531 0.2662 -1.2613
H 0.5753 0.1814 -1.9457
H -0.0375 1.2053 2.0951
H -0.9798 1.0445 -1.4361
C -0.6978 -0.9589 -0.5627
O 1.9764 0.1531 1.5329
O 2.0940 -0.9456 -0.3315
C 0.0995 0.0787 0.1992
C -0.6106 0.9097 1.2096
H -1.7305 -1.0230 -0.2563
O -1.7633 1.2303 1.0414
H -0.1720 -1.8762 -0.7730

### C=C(C)c1nccc(-c2ccc(F)cc2)n1, C13H11FN2

Rotational constants (GHz): 1.306, 0.264, 0.221

27
C=C(C)c1nccc(-c2ccc(F)cc2)n1
C -0.4227 -2.3955 -1.5857
H 1.5882 3.8853 0.7391
C 1.3734 0.7347 -0.5448
C 0.9958 1.9005 0.1263
N -1.4378 -2.4114 -0.7300
C -1.4891 -1.3896 0.1391
H -3.5098 -0.2962 2.7271
H -4.3543 -2.2988 1.8058
C -3.5346 -2.3205 1.1017
C 1.8675 2.9747 0.2308
H -3.4776 -3.1355 0.3969
H -1.7419 -0.1623 2.6652
H 0.0099 1.9508 0.5635
H 1.3373 -1.4114 -2.3270
C 2.6525 0.6588 -1.1000
F 3.9735 3.8976 -0.2369
C -2.6508 -0.2028 2.0665
C 3.5392 1.7226 -0.9980
C -2.6100 -1.3536 1.1073
N -0.6083 -0.3889 0.2131
H 2.9771 -0.2426 -1.5996
C 0.4171 -0.3883 -0.6498
H 4.5342 1.6746 -1.4136
H -2.7155 0.7449 1.5329
C 0.5430 -1.3995 -1.5972
H -0.3814 -3.2112 -2.2968
C 3.1249 2.8637 -0.3358